Electron affinities of radicals, computed (isolated molecules, 298.15 K, ±0.02 eV)

radical	anion	electron affinity (eV)
COc1ccc([NH])s1	COc1ccc([NH-])s1	1.195
[CH2]C(=O)OC(C)(N)C#N	[CH2-]C(=O)OC(C)(N)C#N	2.344